Electron affinities of radicals, calculated (gas phase, 298.15 K, machine-learned potential, ±0.5 kcal/mol):

radical	anion	electron affinity (kcal/mol)
[CH2]S(=O)C=CC1CC1	[CH2-]S(=O)C=CC1CC1	41.1